**Geometry of O[C@@H]1CC[C@H](F)C[C@H](S)C1, C7H13FOS, computed (gas phase, Å, at the energy minimum)**

23
C7H13FOS
O 0.289 -1.848 -0.818
C -0.032 -0.599 -1.413
C 1.228 0.254 -1.395
C 1.855 0.502 -0.028
C 0.924 1.093 1.011
F 1.718 1.522 2.079
C -0.081 0.102 1.574
C -1.372 -0.013 0.759
S -2.144 -1.592 1.271
C -1.235 0.092 -0.763
H -0.525 -2.277 -0.537
H -0.290 -0.755 -2.467
H 0.990 1.206 -1.877
H 1.973 -0.238 -2.022
H 2.693 1.189 -0.148
H 2.252 -0.432 0.371
H 0.423 1.988 0.630
H 0.407 -0.871 1.648
H -0.338 0.421 2.584
H -2.051 0.775 1.082
H -3.337 -1.376 0.704
H -2.156 -0.292 -1.206
H -1.191 1.149 -1.037

Rotational constants (GHz): 1.474, 0.928, 0.673